Molecules in contact (calculated, gas phase, best geometry found, against the relaxed molecules far apart, machine-learned potential, ±0.4 kJ/mol)

pair	binding energy (kJ/mol)	closest contact
C with CC(C)C	4.2	H···H 2.63 Å
O=C=O with CSSC	11.7	O···H 2.78 Å
O=C1C[C@@H](S)N1 with C=C	13.6	O···H 2.59 Å
CC(=O)CCN with CF	18.4	H···H 2.55 Å
ON1CCCO1 with c1ccccc1	19.3	H···C 2.46 Å
N[C@@H]1CCCO1 with CC=O	21.6	O···H 2.61 Å
NC(=O)NCl with FC(F)F	24.9	H···F 2.18 Å
CB(C)CC=O with Nc1ccccc1	27.9	H···H 2.39 Å
[C-]#N with CCl	43.4	N···H 2.66 Å
O=C=C(O)CF with CO	43.9	H···O 1.80 Å
C/N=C(/N)CO with F	69.1	N···H 1.58 Å
[NH4+] with c1ccc2[nH]ccc2c1	104.4	H···C 2.24 Å